## Deprotonation enthalpies of CON1CCC(C=O)C1 (computed, gas phase, 298.15 K, ±0.02 eV)

ion formed,atom,deprotonation enthalpy (eV)
CON1CC[C-](C=O)C1,C,15.657